## Bond lengths and angles, calculated (isolated molecules, atoms numbered as in the SMILES, hydrogens last)

### C/C=C\N(C)CC(=O)OC

bond	length (Å)
C1-C2	1.496
C2=C3	1.337
C3-N4	1.413
N4-C5	1.455
N4-C6	1.442
C6-C7	1.521
C7=O8	1.203
C7-O9	1.343
O9-C10	1.432
C1-H11	1.090
C1-H12	1.093
C1-H13	1.089
C2-H14	1.082
C3-H15	1.085
C5-H16	1.094
C5-H17	1.089
C5-H18	1.088
C6-H19	1.091
C6-H20	1.089
C10-H21	1.087
C10-H22	1.087
C10-H23	1.084

angle	value (degrees)
C1-C2-C3	125.0
C2-C3-N4	124.2
C3-N4-C5	113.7
C3-N4-C6	115.1
C5-N4-C6	113.7
N4-C6-C7	114.6
C6-C7-O8	125.9
C6-C7-O9	110.3
O8-C7-O9	123.8
C7-O9-C10	114.4

### CC/C=N\Cc1ccc(Cl)cc1

bond	length (Å)
C1-C2	1.531
C2-C3	1.502
C3=N4	1.273
N4-C5	1.466
C5-C6	1.509
C6:C7	1.392
C7:C8	1.392
C8:C9	1.386
C9-Cl10	1.732
C9:C11	1.390
C11:C12	1.388
C12:C6	1.396
C1-H13	1.090
C1-H14	1.089
C1-H15	1.088
C2-H16	1.088
C2-H17	1.092
C3-H18	1.090
C5-H19	1.090
C5-H20	1.093
C7-H21	1.083
C8-H22	1.080
C11-H23	1.080
C12-H24	1.081

angle	value (degrees)
C1-C2-C3	110.2
C2-C3-N4	129.6
C3-N4-C5	118.3
N4-C5-C6	112.0
C5-C6-C7	120.9
C5-C6-C12	120.4
C7-C6-C12	118.7
C6-C7-C8	121.2
C7-C8-C9	119.0
C8-C9-Cl10	119.5
C8-C9-C11	121.0
Cl10-C9-C11	119.5
C9-C11-C12	119.2
C11-C12-C6	120.9

### CO[C@](O)(CCF)c1ccncc1

bond	length (Å)
C1-O2	1.421
O2-C3	1.410
C3-O4	1.401
C3-C5	1.531
C5-C6	1.509
C6-F7	1.404
C3-C8	1.518
C8:C9	1.388
C9:C10	1.392
C10:N11	1.334
N11:C12	1.337
C12:C13	1.388
C13:C8	1.392
C1-H14	1.085
C1-H15	1.088
C1-H16	1.091
O4-H17	0.963
C5-H18	1.090
C5-H19	1.091
C6-H20	1.088
C6-H21	1.086
C9-H22	1.079
C10-H23	1.083
C12-H24	1.082
C13-H25	1.081

angle	value (degrees)
C1-O2-C3	114.6
O2-C3-O4	111.7
O2-C3-C5	105.2
O2-C3-C8	111.1
O4-C3-C5	111.6
O4-C3-C8	107.4
C5-C3-C8	109.9
C3-C5-C6	113.6
C5-C6-F7	110.0
C3-C8-C9	122.2
C3-C8-C13	119.9
C9-C8-C13	117.9
C8-C9-C10	118.7
C9-C10-N11	124.1